# Electron affinities of radicals (calculated, isolated molecules, 298.15 K, from a machine-learned potential, ±0.7 kcal/mol)

radical: anion, electron affinity (kcal/mol)
- CN(C)C12O[N]CC1CCC2Cc1cnnc2ccccc12: CN(C)C12O[N-]CC1CCC2Cc1cnnc2ccccc12, 24.8